Computed conformers of FC(F)(F)[C@@H]1C[C@@H]1[C@@H]1CO1 (isolated molecules, atoms numbered as in the SMILES, hydrogens last, from a machine-learned potential, ±0.4 kJ/mol)

conformer: shape | energy above the lowest (kJ/mol)
- 1: F1-C2-C5-C6 146°; C6-C7-C8-C9 175° | 0.00
- 2: F1-C2-C5-C6 149°; C6-C7-C8-C9 73° | 2.64
- 3: F1-C2-C5-C6 26°; C6-C7-C8-C9 -22° | 21.97